## Calculated geometry (gas phase, Å, at the energy minimum)

19
C5H11NO2
H -1.2173 -1.0168 1.2305
H -1.6808 0.6763 0.8621
O -0.0485 1.6497 2.3595
H -1.3549 -1.5503 -1.1809
C 1.1437 -1.0541 -0.1665
H 1.6804 -1.1246 -1.1128
C 0.5099 1.3148 -0.6697
C -0.0158 -0.0724 -0.3117
H 1.1997 1.6919 0.0837
C -0.8582 -0.0254 0.9685
C -0.9611 -0.5594 -1.4101
H 1.0392 1.2676 -1.6214
O 0.5324 -0.3949 2.7929
H -0.4260 -0.6198 -2.3574
N -0.0690 0.4469 2.1412
H -0.3055 2.0321 -0.7671
H 1.8480 -0.7367 0.6009
H -1.8011 0.1242 -1.5395
H 0.7850 -2.0492 0.0979
SMILES: CC(C)(C)C[N+](=O)[O-]

16
C4H9NO2
H 2.0060 -0.2407 -0.9229
C -0.7095 0.0117 -0.9057
C 1.6271 0.6565 -0.4308
H 0.6904 -1.6356 0.8220
H 1.5785 1.4555 -1.1701
C 0.3480 -0.6968 1.2602
C 0.2654 0.3915 0.1988
H -0.6171 -0.8766 1.7325
H 1.0532 -0.4105 2.0388
H -0.8159 0.8124 -1.6335
O -2.5340 -1.3440 -0.3966
N -2.0739 -0.2136 -0.3440
H -0.4296 -0.9181 -1.3926
H -0.1025 1.3112 0.6563
H 2.3470 0.9458 0.3329
O -2.6330 0.7514 0.1548
SMILES: CC(C)C[N+](=O)[O-]